## Reaction energies (calculated, isolated molecules, 298.15 K, from a machine-learned potential, ±0.9 kcal/mol)

reaction	type	heat of reaction (kcal/mol)
CC(=O)OCOc1cccc(C(C)=O)c1 + C = CC(=O)OCOc1cccc(C)c1 + CC=O	exchange of groups with methane	10.5
CC(=O)OCOc1cccc(C(F)(F)F)c1 + C = CC(=O)OCOc1cccc(C)c1 + FC(F)F	exchange of groups with methane	5.4
CC(=O)OCOc1cccc(C2CC2)c1 + O[N+](=O)[O-] = CC(=O)OCOc1cc(C2CC2)ccc1[N+](=O)[O-] + O	nitration of the aromatic ring with nitric acid	-25.7
CC(=O)OCOc1cccc(Cl)c1 + ClCl = CC(=O)OCOc1cc(Cl)ccc1Cl + Cl	chlorination of the aromatic ring	-26.7
CC(=O)OCOc1cccc(N)c1 + ClCl = CC(=O)OCOc1ccc(Cl)c(N)c1 + Cl	chlorination of the aromatic ring	-30.1
CC(=O)OCOc1cccc(O)c1 + ClCl = CC(=O)OCOc1cccc(O)c1Cl + Cl	chlorination of the aromatic ring	-28.8
CC(=O)OCOc1cccc(S)c1 + C = CC + O=COCOc1cccc(S)c1	exchange of groups with methane	10.5
CC(=O)OCOc1cccc([N+](=O)[O-])c1 + ClCl = CC(=O)OCOc1cccc([N+](=O)[O-])c1Cl + Cl	chlorination of the aromatic ring	-19.6
CC(=O)Oc1cccc(OCC(=O)O)c1 + CN = CNC(=O)COc1cccc(OC(C)=O)c1 + O	condensation of the acid with methylamine	-11.3
CC(=O)Oc1cccc(OCC(C)C)c1 + O[N+](=O)[O-] = CC(=O)Oc1cc(OCC(C)C)cc([N+](=O)[O-])c1 + O	nitration of the aromatic ring with nitric acid	-30.0
CC(=O)Oc1cccc(OCC(F)(F)F)c1 + ClCl = O=C(CCl)Oc1cccc(OCC(F)(F)F)c1 + Cl	chlorination of a saturated carbon	-22.5
CC(=O)Oc1cccc(OCC2CC2)c1 + O[N+](=O)[O-] = CC(=O)Oc1cccc(OCC2CC2)c1[N+](=O)[O-] + O	nitration of the aromatic ring with nitric acid	-23.5